Calculated reaction enthalpies from bond strengths (gas phase, 298.15 K, bond dissociation enthalpies in kJ/mol, from a machine-learned potential, ±2 kJ/mol)

BrCOc1cccc(-c2ccccc2)c1 + hydrogen chloride (Cl) → chlorobenzene (Clc1ccccc1) + BrCOc1ccccc1; broken C-C in BrCOc1cccc(-c2ccccc2)c1 495.7, Cl-H in hydrogen chloride (Cl) 431.1; formed C-Cl in chlorobenzene (Clc1ccccc1) 405.4, C-H in BrCOc1ccccc1 471.8; ΔH 926.8 - 877.2 = 49.6 kJ/mol

BrCOc1cccc(Br)c1 + hydrogen bromide (Br) → Brc1cccc(Br)c1 + OCBr; broken C-O in BrCOc1cccc(Br)c1 417.7, Br-H in hydrogen bromide (Br) 364.7; formed C-Br in Brc1cccc(Br)c1 341.1, O-H in OCBr 439.5; ΔH 782.4 - 780.6 = 1.8 kJ/mol

Brc1cccc(OCC2CC2)c1 + methane (C) → bromomethane (CBr) + c1ccc(OCC2CC2)cc1; broken Br-C in Brc1cccc(OCC2CC2)c1 343.5, C-H in methane (C) 438.0; formed Br-C in bromomethane (CBr) 293.5, C-H in c1ccc(OCC2CC2)cc1 470.0; ΔH 781.5 - 763.5 = 18.0 kJ/mol